Geometry, calculated (isolated molecules, Å, at the energy minimum):

24
C7H13NO3
H 1.517 -0.781 -1.504
O -0.915 1.696 0.602
C 0.484 1.483 0.705
H 0.949 2.361 1.161
N -0.515 -0.655 -1.129
H -1.033 3.121 2.097
C -0.951 -1.934 -1.368
H -2.545 2.317 1.616
C 0.824 0.188 1.464
H 1.643 0.317 2.171
C 0.840 -0.313 -0.796
C 1.007 1.195 -0.695
O 1.241 -0.772 0.491
H -1.366 1.455 2.621
H 0.799 -3.056 -0.826
H -1.235 -0.031 -0.792
H -0.055 -0.177 1.998
C 0.108 -2.966 -1.663
C -1.486 2.170 1.803
H 0.464 1.753 -1.452
O -2.138 -2.200 -1.366
H 2.068 1.432 -0.752
H 0.682 -2.686 -2.546
H -0.386 -3.915 -1.840

Structure: CO[C@H]1CO[C@@H](NC(C)=O)C1

31
C12H18O
H 3.121 -0.136 2.918
H 0.056 -2.011 3.759
H 1.661 1.526 0.260
C -0.259 0.967 -1.539
C -0.630 -1.244 1.557
H -0.874 -1.844 -2.242
C -0.048 0.310 -0.190
H -0.878 2.882 -2.349
H 1.304 -0.157 -2.547
H 2.956 1.482 2.223
C 2.421 0.676 2.720
H 0.793 1.306 -3.401
C 0.432 -0.806 2.330
C 0.988 0.878 -2.417
H -1.619 2.487 -0.791
H -2.742 -1.731 0.183
H 0.065 3.002 -0.862
C 1.277 0.205 1.873
C -0.888 -0.699 0.296
H -1.280 -2.025 1.938
H 1.820 1.428 -1.976
O 0.701 -1.328 3.568
H 2.070 1.034 3.687
H -2.423 -2.681 -2.101
C -2.038 -1.258 -0.503
H -1.074 -3.117 -1.046
C -1.579 -2.285 -1.537
H -1.057 0.436 -2.057
C -0.702 2.421 -1.377
H -2.585 -0.454 -0.997
C 1.009 0.738 0.620

Structure: CCc1cc(O)c(C)cc1C(C)C

44
C13H20BN5O4S
N -2.259 0.561 1.318
H 1.683 -0.158 3.260
H 0.556 -3.030 1.687
H -4.031 -0.801 -3.862
C -2.193 0.687 0.008
O 1.217 -0.954 2.976
H -5.136 -0.799 -2.490
H 0.964 2.672 4.144
C 2.012 -0.336 -1.436
C 2.092 1.400 1.349
C -1.144 1.569 -0.609
C -4.099 -0.951 -2.788
C 1.111 0.301 0.909
C -3.929 -0.805 0.105
C -3.140 -0.072 -0.752
H -0.732 2.214 0.163
H -1.599 2.190 -1.381
C 0.864 2.421 3.092
H 2.400 -1.383 1.345
C 0.394 -2.120 1.113
H 1.891 2.318 0.781
O 4.132 -1.490 -2.162
N -0.263 0.544 -2.577
O 2.021 1.682 2.735
H 3.115 1.090 1.153
H -4.733 -1.479 -0.137
S -3.463 -0.484 1.713
B 3.500 -0.846 -1.159
H 0.514 -2.353 0.055
N -3.250 0.015 -2.125
H -0.627 -1.780 1.289
H -3.823 -1.986 -2.557
N 0.608 -0.147 -3.290
H -2.376 0.205 -2.597
C -0.060 0.756 -1.273
H 3.553 -1.516 -2.936
N 1.741 -0.517 -2.754
H 5.040 -0.949 -0.009
H 0.810 3.343 2.507
H 0.118 0.582 1.259
C 1.380 -1.064 1.572
H -0.052 1.845 2.946
O 4.144 -0.604 0.010
C 1.049 0.229 -0.595

Structure: CNc1csnc1Cc1nnnc(B(O)O)c1[C@H](COC)[C@H](C)O

20
C7H11ClO
H -1.252 -2.026 3.821
H 1.334 0.175 1.490
H 0.248 -1.000 -0.421
Cl -0.519 2.591 -0.368
C 0.851 -0.196 -2.997
C -0.178 -0.084 -0.005
O 1.777 -0.746 -2.451
H -0.197 0.945 1.891
H -1.265 -0.164 -0.069
C 0.283 1.063 -0.884
H 0.606 -0.426 -4.049
H -1.071 0.552 -2.488
H 0.105 1.766 -2.920
H -1.445 -0.200 3.610
C -0.026 0.841 -2.351
C -0.992 -1.127 3.282
H 1.349 1.237 -0.751
C -0.145 -1.152 2.254
H 0.289 -2.099 1.949
C 0.247 0.050 1.455

Structure: C=CCC[C@H](Cl)CC=O

15
C5H8ClN
H -0.694 1.702 -2.530
H 0.386 1.455 -0.290
H -1.804 -0.651 0.239
H -1.328 1.770 -0.136
C 0.080 -0.896 1.067
H -0.051 0.069 -2.335
H -1.780 0.362 -2.164
C 1.453 -0.472 1.269
Cl 1.976 -2.533 2.698
C -0.792 0.777 -1.965
H -0.224 -1.809 1.557
C -0.809 -0.225 0.317
N 2.401 -1.032 1.931
C -0.599 1.029 -0.470
H 1.785 0.455 0.814

Structure: CC/C=C\C=N/Cl

15
C5H8ClN
H -1.137 -0.689 0.485
H -2.173 0.449 -0.344
H -0.237 1.779 -1.127
C -1.126 -0.889 -1.661
H 0.587 -0.726 1.660
Cl 2.572 -0.938 3.343
H 1.649 1.881 0.313
H -1.946 -1.604 -1.700
C 1.250 0.113 1.472
N 2.327 0.289 2.147
C -0.135 1.005 -0.374
C -1.200 -0.044 -0.390
H -1.183 -0.260 -2.550
C 0.939 1.073 0.429
H -0.187 -1.439 -1.702

Structure: CC/C=C\C=N\Cl